Calculated bond dissociation enthalpies (isolated molecules, 298.15 K, ±1.5 kJ/mol)

SCCCl:

bond: radicals formed, bond dissociation enthalpy (kJ/mol)
C-H: SC[CH]Cl + hydrogen atom ([H]), 405
C-H: S[CH]CCl + hydrogen atom ([H]), 390
S-H: [S]CCCl + hydrogen atom ([H]), 365
C-Cl: [CH2]CS + chlorine atom ([Cl]), 351
C-C: [CH2]S + [CH2]Cl, 345
C-S: sulfanyl radical ([SH]) + [CH2]CCl, 311

SCCl:

C-H: S[CH]Cl + hydrogen atom ([H]), 390
S-H: [S]CCl + hydrogen atom ([H]), 366
C-Cl: [CH2]S + chlorine atom ([Cl]), 318
C-S: sulfanyl radical ([SH]) + [CH2]Cl, 297

SCOc1ccccc1:

C-H: SCOc1cc[c]cc1 + hydrogen atom ([H]), 476
C-H: SCOc1c[c]ccc1 + hydrogen atom ([H]), 471
C-H: SCOc1[c]cccc1 + hydrogen atom ([H]), 468
C-O: [O]CS + phenyl radical ([c]1ccccc1), 419
C-H: S[CH]Oc1ccccc1 + hydrogen atom ([H]), 392
S-H: [S]COc1ccccc1 + hydrogen atom ([H]), 364
C-S: sulfanyl radical ([SH]) + [CH2]Oc1ccccc1, 301
C-O: [CH2]S + phenoxy radical ([O]c1ccccc1), 251

SCS:

C-H: S[CH]S + hydrogen atom ([H]), 379
S-H: [S]CS + hydrogen atom ([H]), 362
C-S: sulfanyl radical ([SH]) + [CH2]S, 282